Conformers (calculated, isolated molecules, atoms numbered as in the SMILES, hydrogens last, ±0.1 kcal/mol)

C[S@@](=O)BCc1ccc(Cl)cc1

conformer: shape, energy above the lowest (kcal/mol)
1: C1-S2-B4-C5 -126°; S2-B4-C5-C6 95°; B4-C5-C6-C7 88°, 0.00
2: C1-S2-B4-C5 -128°; S2-B4-C5-C6 96°; B4-C5-C6-C7 -87°, 0.01
3: C1-S2-B4-C5 -121°; S2-B4-C5-C6 -88°; B4-C5-C6-C7 89°, 1.67

C[S@@](=O)BCc1cccs1

1: C1-S2-B4-C5 -126°; S2-B4-C5-C6 93°; B4-C5-C6-C7 72°, 0.00
2: C1-S2-B4-C5 47°; S2-B4-C5-C6 -17°; B4-C5-C6-C7 84°, 5.48

C[S@@](=O)CB[C@@H]1CO1

1: C1-S2-C4-B5 -75°; S2-C4-B5-C6 -115°; C4-B5-C6-C7 59°, 0.00
2: C1-S2-C4-B5 64°; S2-C4-B5-C6 -148°; C4-B5-C6-C7 57°, 1.54
3: C1-S2-C4-B5 -51°; S2-C4-B5-C6 107°; C4-B5-C6-C7 54°, 1.80
4: C1-S2-C4-B5 -173°; S2-C4-B5-C6 180°; C4-B5-C6-C7 61°, 2.22
5: C1-S2-C4-B5 -63°; S2-C4-B5-C6 -11°; C4-B5-C6-C7 179°, 3.15